Bonds broken and formed (computed, isolated molecules, 298.15 K, bond dissociation enthalpies in kJ/mol, from a machine-learned potential, ±2 kJ/mol)

CC(C)(C)c1ccccc1C=O + hydrogen peroxide (OO) -> CC(C)(C)c1ccccc1C(=O)O + water (O): ΔH -359.7 kJ/mol
  broken: C-H in CC(C)(C)c1ccccc1C=O 362.7, O-O in hydrogen peroxide (OO) 209.5
  formed: C-O in CC(C)(C)c1ccccc1C(=O)O 435.5, H-O in water (O) 496.4

CC(C)(C)c1ccccc1Cc1ccccc1 + hydrogen chloride (Cl) -> CC(C)(C)Cl + benzylbenzene (c1ccc(Cc2ccccc2)cc1): ΔH -8.6 kJ/mol
  broken: C-C in CC(C)(C)c1ccccc1Cc1ccccc1 388.6, Cl-H in hydrogen chloride (Cl) 431.1
  formed: C-Cl in CC(C)(C)Cl 357.3, C-H in benzylbenzene (c1ccc(Cc2ccccc2)cc1) 471.0

CC(C)(C)c1ccccc1F + hydrogen sulfide (S) -> CC(C)(C)S + fluorobenzene (Fc1ccccc1): ΔH 11.8 kJ/mol
  broken: C-C in CC(C)(C)c1ccccc1F 418.6, S-H in hydrogen sulfide (S) 380.5
  formed: C-S in CC(C)(C)S 305.4, C-H in fluorobenzene (Fc1ccccc1) 481.9

CC(C)c1ccccc1Br + chloromethane (CCl) -> ethane (CC) + CC(Cl)c1ccccc1Br: ΔH -7.8 kJ/mol
  broken: C-C in CC(C)c1ccccc1Br 319.8, C-Cl in chloromethane (CCl) 349.7
  formed: C-C in ethane (CC) 376.5, C-Cl in CC(Cl)c1ccccc1Br 300.8